# Reaction thermochemistry (computed, isolated molecules, 298.15 K, ±0.4 kcal/mol)

reaction: type | reaction enthalpy (kcal/mol)
- [C-]#[N+]CC=C + Cl -> [C-]#[N+]CC(C)Cl: addition of hydrogen chloride to the C=C bond | -17.3
- [C-]#[N+]CC=C + C -> C=C + [C-]#[N+]CC: exchange of groups with methane | 3.8
- [C-]#[N+]CC=C + O -> [C-]#[N+]CC(C)O: addition of water to the C=C bond | -14.1
- [C-]#[N+]CC=C + ClCl -> [C-]#[N+]C(Cl)C=C + Cl: chlorination of a saturated carbon | -24.8
- [C-]#[N+]CC=C + BrBr -> [C-]#[N+]CC(Br)CBr: addition of bromine to the C=C bond | -28.2
- [C-]#[N+]CC=C + C -> C=CC + [C-]#[N+]C: exchange of groups with methane | 2.7
- [C-]#[N+]CC=C -> C=CCC#N: rearrangement of the isocyanide to the nitrile | -22.9
- [C-]#[N+]CC=C + Br -> [C-]#[N+]CC(C)Br: addition of hydrogen bromide to the C=C bond | -19.1